**Geometry (computed, gas phase, Å, at the energy minimum)**

**CC(=O)[C@H]1C[C@@H](Cc2nnn[nH]2)CCS1, C9H14N4OS**

29
CC(=O)[C@H]1C[C@@H](Cc2nnn[nH]2)CCS1
H 0.793 -1.912 -1.784
N -0.522 -0.751 4.433
C -0.425 0.170 2.507
S -0.176 -0.055 -2.776
H -1.499 1.867 -2.669
C -1.441 -0.084 0.226
H -2.648 1.533 -0.510
N 0.768 -0.349 2.823
C -0.771 0.861 1.237
C -2.058 0.712 -0.925
H -1.225 -1.996 -0.690
C -0.559 -1.243 -0.268
H -0.058 -1.708 0.584
C -1.026 1.271 -1.890
H 1.599 -0.376 2.253
H 2.706 0.953 -2.292
N 0.692 -0.925 4.032
H -0.297 1.909 -1.387
O 2.007 -0.107 0.305
H 0.120 1.330 0.824
H 2.782 -0.735 -2.751
N -1.248 -0.071 3.506
C 1.798 -0.337 -0.870
H -2.739 0.071 -1.487
C 0.491 -0.955 -1.345
C 2.852 -0.055 -1.905
H -2.265 -0.552 0.770
H -1.481 1.649 1.487
H 3.830 -0.115 -1.437

Rotational constants (GHz): 1.009, 0.368, 0.297

**ON[C@H](O)c1ncc(F)o1, C4H5FN2O3**

15
ON[C@H](O)c1ncc(F)o1
N 1.623 -0.076 -0.860
H -0.828 0.862 3.358
O -0.378 0.882 -1.759
C -1.765 -0.512 1.933
C 0.184 -0.158 -0.993
H -0.055 -1.128 -1.432
C -0.887 0.397 2.393
F -2.793 -1.121 2.458
O 2.125 0.086 -2.197
C -0.392 -0.073 0.379
O -1.483 -0.840 0.658
N 0.002 0.668 1.354
H 1.839 0.805 -0.402
H 2.720 -0.662 -2.290
H 0.087 0.872 -2.602

Rotational constants (GHz): 3.940, 0.688, 0.648

**N#Cc1ccc([C@@H]2C=C[C@H](N)C=C2)cc1, C13H12N2**

27
N#Cc1ccc([C@@H]2C=C[C@H](N)C=C2)cc1
N -0.283 2.700 -2.679
H 1.970 1.281 0.865
C -0.325 -2.276 2.555
C 1.197 -0.371 -0.380
C 0.879 1.844 -2.397
H 0.059 0.215 -3.620
C 0.492 0.420 -2.649
H 1.639 2.128 -3.132
H 1.557 -2.290 1.537
C 1.445 2.035 -1.019
H 0.315 -1.566 -2.013
H 1.738 3.045 -0.755
H -0.048 -3.045 3.260
C -1.963 -0.710 1.709
H -0.022 3.676 -2.618
N -3.282 -2.494 4.423
H -2.950 -0.274 1.764
H 2.095 -0.991 -0.284
C -2.528 -2.143 3.617
C 0.218 -0.855 0.674
C -1.596 -1.706 2.619
H -0.992 2.543 -1.973
C -1.058 -0.293 0.748
C 0.572 -1.846 1.585
C 1.578 1.059 -0.120
C 0.632 -0.562 -1.759
H -1.339 0.475 0.040

Rotational constants (GHz): 1.649, 0.287, 0.269

**N#Cc1ccc([C@@H]2C=C[C@@H](N)C=C2)cc1, C13H12N2**

27
N#Cc1ccc([C@@H]2C=C[C@@H](N)C=C2)cc1
H 0.171 -0.998 3.299
H -3.230 -1.069 -1.347
C 0.522 0.874 2.356
H -0.899 0.973 -4.303
C -3.238 -0.224 -3.875
H 1.820 0.943 -0.571
C 1.509 -0.911 0.408
H 1.718 0.060 4.666
C 0.020 0.746 -2.371
C 1.003 -0.472 2.818
H -1.395 -0.785 0.293
C -1.290 -0.400 -0.713
H 1.890 -1.573 -0.360
C 0.542 1.283 1.087
C 1.003 0.425 -0.057
C -2.318 -0.561 -1.626
N 2.064 -0.397 3.832
N -4.096 -0.352 -4.643
H 0.167 1.548 3.127
C -0.110 0.255 -1.075
H 0.930 1.254 -2.661
C 1.495 -1.311 1.679
H 1.882 -2.285 1.946
H 2.824 0.171 3.478
C -1.004 0.592 -3.297
C -2.176 -0.063 -2.924
H 0.197 2.278 0.834

Rotational constants (GHz): 2.078, 0.263, 0.256

**O=C(O)C(C(=O)O)[N+](=O)[O-], C3H3NO6**

13
O=C(O)C(C(=O)O)[N+](=O)[O-]
N -0.983 -0.606 1.172
C 0.940 -0.785 -0.367
O 1.996 -0.225 -0.330
O -0.208 -1.054 1.996
O -0.048 1.912 -1.227
H -1.112 -0.356 -0.898
H 0.114 2.858 -1.118
O -0.260 2.015 1.015
C -0.400 -0.108 -0.116
O -2.189 -0.494 1.289
C -0.231 1.398 -0.006
H 1.628 -2.477 -0.756
O 0.754 -2.077 -0.654

Rotational constants (GHz): 1.562, 1.487, 0.947